Bond lengths and angles of NC(=O)[C@@H]1[C@@H]2CCC[C@@H]21, computed (isolated molecules, atoms numbered as in the SMILES, hydrogens last):

bond: length (Å)
N1-C2: 1.361
C2=O3: 1.216
C2-C4: 1.501
C4-C5: 1.511
C5-C6: 1.515
C6-C7: 1.538
C7-C8: 1.538
C8-C9: 1.514
C9-C4: 1.497
C9-C5: 1.515
N1-H10: 1.001
N1-H11: 1.003
C4-H12: 1.083
C5-H13: 1.081
C6-H14: 1.091
C6-H15: 1.092
C7-H16: 1.088
C7-H17: 1.088
C8-H18: 1.091
C8-H19: 1.089
C9-H20: 1.080

angle: value (degrees)
N1-C2-O3: 122.4
N1-C2-C4: 114.3
O3-C2-C4: 123.3
C2-C4-C5: 124.7
C2-C4-C9: 122.8
C5-C4-C9: 60.5
C4-C5-C6: 119.0
C4-C5-C9: 59.3
C6-C5-C9: 107.8
C5-C6-C7: 105.3
C6-C7-C8: 105.5
C7-C8-C9: 105.3
C8-C9-C4: 118.2
C8-C9-C5: 108.1